# Computed conformers (isolated molecules, atoms numbered as in the SMILES, hydrogens last, machine-learned potential, ±0.4 kJ/mol)

## C[S@@](=O)NC(=O)NOc1ccccc1

conformer	shape	relative energy (kJ/mol)
1	C1-S2-N4-C5 84°; S2-N4-C5-O6 -19°; N4-C5-N7-O8 -27°; C5-N7-O8-C9 120°; N7-O8-C9-C10 -3°	0.0
2	C1-S2-N4-C5 83°; S2-N4-C5-O6 -17°; N4-C5-N7-O8 -26°; C5-N7-O8-C9 117°; N7-O8-C9-C10 176°	0.0
3	C1-S2-N4-C5 83°; S2-N4-C5-O6 -19°; N4-C5-N7-O8 -27°; C5-N7-O8-C9 118°; N7-O8-C9-C10 -1°	0.0
4	C1-S2-N4-C5 80°; S2-N4-C5-O6 -17°; N4-C5-N7-O8 22°; C5-N7-O8-C9 -121°; N7-O8-C9-C10 -179°	0.8
5	C1-S2-N4-C5 131°; S2-N4-C5-O6 146°; N4-C5-N7-O8 -36°; C5-N7-O8-C9 138°; N7-O8-C9-C10 175°	7.1

## C[S@@](=O)NC(=O)NS

conformer	shape	relative energy (kJ/mol)
1	C1-S2-N4-C5 163°; S2-N4-C5-O6 -22°; N4-C5-N7-S8 -10°; C5-N7-S8-H14 -84°	0.0
2	C1-S2-N4-C5 83°; S2-N4-C5-O6 -22°; N4-C5-N7-S8 -3°; C5-N7-S8-H14 87°	0.2
3	C1-S2-N4-C5 84°; S2-N4-C5-O6 -18°; N4-C5-N7-S8 -2°; C5-N7-S8-H14 -90°	0.8
4	C1-S2-N4-C5 153°; S2-N4-C5-O6 135°; N4-C5-N7-S8 -34°; C5-N7-S8-H14 110°	11.3
5	C1-S2-N4-C5 -159°; S2-N4-C5-O6 148°; N4-C5-N7-S8 -12°; C5-N7-S8-H14 93°	17.0

## C[S@@](=O)NC(=O)Nc1ccc(F)cc1

conformer	shape	relative energy (kJ/mol)
1	C1-S2-N4-C5 165°; S2-N4-C5-O6 153°; N4-C5-N7-C8 178°; C5-N7-C8-C9 14°	0.0
2	C1-S2-N4-C5 176°; S2-N4-C5-O6 -142°; N4-C5-N7-C8 -178°; C5-N7-C8-C9 180°; hydrogen bond N7-H···O3 2.06 Å	0.4
3	C1-S2-N4-C5 85°; S2-N4-C5-O6 -22°; N4-C5-N7-C8 -6°; C5-N7-C8-C9 57°	9.2
4	C1-S2-N4-C5 86°; S2-N4-C5-O6 -23°; N4-C5-N7-C8 171°; C5-N7-C8-C9 20°	9.4
5	C1-S2-N4-C5 169°; S2-N4-C5-O6 -19°; N4-C5-N7-C8 -4°; C5-N7-C8-C9 -120°	9.6